Calculated proton affinities (gas phase, 298.15 K, ±1.8 kJ/mol)

**CSCC(=O)S**

| ion formed | atom | proton affinity (kJ/mol) |
| --- | --- | --- |
| C[SH+]CC(=O)S | S | 827 |
| CSCC(=[OH+])S | O | 819 |
| CSCC(=O)[SH2+] | S | 764 |

**N#CCC(=O)S**

| ion formed | atom | proton affinity (kJ/mol) |
| --- | --- | --- |
| [NH+]#CCC(=O)S | N | 774 |
| N#CCC(=[OH+])S | O | 762 |
| N#CCC(=O)[SH2+] | S | 702 |

**NCC(=O)S**

| ion formed | atom | proton affinity (kJ/mol) |
| --- | --- | --- |
| [NH3+]CC(=O)S | N | 889 |
| NCC(=[OH+])S | O | 853 |
| NCC(=O)[SH2+] | S | 776 |

**O=C(S)CB(O)O**

| ion formed | atom | proton affinity (kJ/mol) |
| --- | --- | --- |
| OB(O)CC(=[OH+])S | O | 838 |

**O=C(S)CCF**

| ion formed | atom | proton affinity (kJ/mol) |
| --- | --- | --- |
| [OH+]=C(S)CCF | O | 815 |
| O=C([SH2+])CCF | S | 748 |

**O=C(S)CCO**

| ion formed | atom | proton affinity (kJ/mol) |
| --- | --- | --- |
| OCCC(=[OH+])S | O | 849 |
| O=C([SH2+])CCO | S | 769 |

**O=C(S)CS**

| ion formed | atom | proton affinity (kJ/mol) |
| --- | --- | --- |
| [OH+]=C(S)CS | O | 817 |
| O=C([SH2+])CS | S | 752 |

**O=C(S)C[N+](=O)[O-]**

| ion formed | atom | proton affinity (kJ/mol) |
| --- | --- | --- |
| O=[N+]([O-])CC(=[OH+])S | O | 784 |
| O=C([SH2+])C[N+](=O)[O-] | S | 704 |

**O=C(S)C[SiH3]**

| ion formed | atom | proton affinity (kJ/mol) |
| --- | --- | --- |
| [OH+]=C(S)C[SiH3] | O | 823 |

**C#CCC(=O)SCCC**

| ion formed | atom | proton affinity (kJ/mol) |
| --- | --- | --- |
| C#CCC(=[OH+])SCCC | O | 854 |
| C#CCC(=O)[SH+]CCC | S | 800 |

**C#CCCC(=O)SC**

| ion formed | atom | proton affinity (kJ/mol) |
| --- | --- | --- |
| C#CCCC(=[OH+])SC | O | 828 |
| C#CCCC(=O)[SH+]C | S | 801 |

**C#CCCSC(C)=O**

| ion formed | atom | proton affinity (kJ/mol) |
| --- | --- | --- |
| C#CCCSC(C)=[OH+] | O | 835 |
| C#CCC[SH+]C(C)=O | S | 801 |